**Heats of reaction, computed (isolated molecules, 298.15 K, from a machine-learned potential, ±0.6 kcal/mol)**

| reaction | type | ΔH (kcal/mol) |
| --- | --- | --- |
| COC1CC(F)CO1 + chlorine, ClCl -> COC1(Cl)CC(F)CO1 + hydrogen chloride, Cl | chlorination of a saturated carbon | -32.9 |
| Cc1ncc(Br)nn1 + chlorine, ClCl -> ClCc1ncc(Br)nn1 + hydrogen chloride, Cl | chlorination of a saturated carbon | -24.0 |
| N#Cc1ccc(CCC=O)cc1 + hydrogen peroxide, OO -> N#Cc1ccc(CCC(=O)O)cc1 + water, O | oxidation of the C(=O)-H group with hydrogen peroxide | -88.9 |
| C=CC(O)C(O)CSC + chlorine, ClCl -> C=CC(O)C(O)C(Cl)SC + hydrogen chloride, Cl | chlorination of a saturated carbon | -27.1 |
| N#Cc1ccc(CNC(=O)CS)cc1 + water, O -> N#Cc1ccc(CN)cc1 + O=C(O)CS | hydrolysis of the C(=O)-N bond | 8.7 |